## Vibrations (calculated, isolated molecules, harmonic)

### COC(=O)[C@@H]1CCC[C@H]2OC[C@@H](N(C)C)CC[C@H]2C1, C15H27NO3

Vibrational wavenumbers, cm⁻¹: 32, 45, 62, 72, 97, 129, 154, 165, 170, 194, 211, 233, 250, 262, 264, 280, 293, 314, 319, 334, 353, 372, 395, 418, 454, 464, 471, 524, 541, 573, 607, 622, 629, 749, 783, 807, 811, 860, 873, 877, 888, 932, 945, 956, 974, 990, 1010, 1028, 1048, 1058, 1070, 1081, 1094, 1107, 1113, 1122, 1139, 1158, 1172, 1182, 1186, 1194, 1196, 1208, 1216, 1225, 1236, 1251, 1262, 1276, 1288, 1300, 1311, 1326, 1334, 1354, 1364, 1366, 1371, 1380, 1390, 1394, 1398, 1406, 1414, 1418, 1427, 1429, 1446, 1472, 1477, 1479, 1486, 1487, 1489, 1491, 1496, 1501, 1505, 1506, 1509, 1509, 1517, 1524, 1786, 2943, 2949, 3013, 3017, 3020, 3024, 3028, 3033, 3035, 3041, 3050, 3051, 3053, 3062, 3064, 3070, 3076, 3078, 3079, 3082, 3084, 3094, 3102, 3120, 3125, 3146, 3178
Zero-point energy: 260.7 kcal/mol
Entropy at 298.15 K (vibrations below 60 cm^-1 counted as 60): 581.3 J/(mol K)
Rotational constants (GHz): 0.754, 0.204, 0.189

### COC(=O)[C@@H]1CCC[C@@H]2OC[C@]21/N=N/c1nn[nH]n1, C10H14N6O3

Vibrational wavenumbers, cm⁻¹: 23, 38, 48, 60, 83, 94, 107, 158, 172, 185, 196, 247, 270, 303, 310, 314, 362, 378, 444, 462, 481, 509, 528, 600, 606, 627, 735, 737, 766, 774, 793, 837, 853, 875, 908, 937, 946, 950, 975, 1006, 1032, 1045, 1057, 1062, 1081, 1108, 1114, 1146, 1155, 1177, 1186, 1203, 1209, 1217, 1221, 1231, 1251, 1269, 1287, 1298, 1333, 1343, 1356, 1367, 1374, 1376, 1398, 1445, 1463, 1478, 1492, 1496, 1497, 1507, 1508, 1516, 1529, 1577, 1796, 2971, 3028, 3049, 3060, 3064, 3064, 3070, 3093, 3113, 3133, 3148, 3150, 3180, 3658
Zero-point energy: 163.9 kcal/mol
Entropy at 298.15 K (vibrations below 60 cm^-1 counted as 60): 552.6 J/(mol K)
Rotational constants (GHz): 0.489, 0.320, 0.255

### COC(=O)[C@@H]1CCC[C@@H]2SCS[C@H]21, C9H14O2S2

Vibrational wavenumbers, cm⁻¹: 22, 59, 79, 96, 138, 152, 193, 198, 264, 288, 307, 332, 360, 386, 415, 426, 498, 516, 704, 731, 753, 764, 778, 806, 859, 876, 879, 906, 961, 979, 1001, 1049, 1074, 1102, 1109, 1116, 1134, 1155, 1185, 1192, 1207, 1219, 1230, 1250, 1256, 1301, 1308, 1350, 1361, 1370, 1376, 1381, 1407, 1476, 1479, 1492, 1494, 1496, 1505, 1507, 1792, 3030, 3032, 3038, 3044, 3049, 3067, 3070, 3075, 3086, 3092, 3098, 3138, 3150, 3184
Zero-point energy: 140.5 kcal/mol
Entropy at 298.15 K (vibrations below 60 cm^-1 counted as 60): 479.2 J/(mol K)
Rotational constants (GHz): 0.963, 0.482, 0.350